Isomers, computed (isolated molecules, 298.15 K):

C10H14N2O2 (±3 kJ/mol)

isomer	ΔH relative to the lowest isomer listed (kJ/mol)
COc1cccc(NCNC(C)=O)c1	68
O=C(Cc1ccncc1)NCCCO	43
NCCOC(=O)NCc1ccccc1	28
COc1cccc(NC(=O)CCN)c1	67
CC(C)c1cc(C(=O)O)cc(CN)n1	0
NCc1cccc(NC(=O)CCO)c1	40

C11H14N4O2S2 (±3 kJ/mol)

isomer	ΔH relative to the lowest isomer listed (kJ/mol)
CSc1sccc1N(c1nnc[nH]1)[C@@H](C=O)CCO	66
O=C(Nc1nnns1)[C@@H]1C[C@@H]2C[C@@H]3CCS[C@@H]3[C@@H]2O1	0

C12H19N5O (±3 kJ/mol)

isomer	ΔH relative to the lowest isomer listed (kJ/mol)
C1Cc2n[nH]nc2[C@@H](N[C@@H]2CC[C@@H]3OCN[C@@H]32)C1	174
C[C@@H]1C[C@H](Cc2nc(CN)cc(C(N)=O)n2)CN1	0
CCOC[C@@H](C)c1ncnn1CCc1ncc[nH]1	98

C4H6BrN (±0.7 kJ/mol)

isomer	ΔH relative to the lowest isomer listed (kJ/mol)
C=C(Br)/C=C/N	0
C=C(Br)/C=C\N	5

C12H8 (±2 kJ/mol)

isomer	ΔH relative to the lowest isomer listed (kJ/mol)
C#Cc1ccc2ccccc2c1	1
1-ethynylnaphthalene, C#Cc1cccc2ccccc12	0

C8H12O4S (±2 kJ/mol)

isomer	ΔH relative to the lowest isomer listed (kJ/mol)
C=CCCC(=O)C(=O)CS(C)(=O)=O	26
C=CO[C@@H](/C=C/[C@H]1CO1)S(C)(=O)=O	215
CC(=O)CCC(=O)C(=O)C[S@@](C)=O	0
C=CO[C@@H](/C=C/S(C)(=O)=O)[C@@H]1CO1	217
CS(=O)(=O)CC(=O)C(=O)CC1CC1	52

C13H24O (±1 kJ/mol)

isomer	ΔH relative to the lowest isomer listed (kJ/mol)
CC(C)[C@@H]1CCC(=O)[C@H](C(C)(C)C)C1	0
CC(C)[C@@H]1CCC(=O)[C@@H](C(C)(C)C)C1	11

C7H13O4P (±2 kJ/mol)

isomer	ΔH relative to the lowest isomer listed (kJ/mol)
CP(C)[C@@H](O)CC(=O)CC(=O)O	25
CP(C)[C@@H](O)C(=O)CCC(=O)O	0
COC(=O)CC(=O)[C@@H](O)P(C)C	61
CC(=O)COC(=O)OCP(C)C	55